**Vibrations (calculated, isolated molecules, harmonic)**

**CC(=O)NCO/C=C/Oc1ccccc1, C11H13NO3**

Frequencies (harmonic, cm-1): 27, 30, 50, 64, 78, 107, 131, 176, 224, 228, 311, 331, 358, 401, 420, 431, 480, 514, 552, 597, 612, 621, 645, 658, 703, 765, 824, 838, 847, 907, 909, 948, 975, 982, 997, 1004, 1016, 1046, 1060, 1105, 1109, 1146, 1169, 1174, 1193, 1199, 1278, 1286, 1322, 1326, 1341, 1353, 1372, 1405, 1429, 1477, 1492, 1497, 1520, 1533, 1560, 1639, 1650, 1725, 1752, 3053, 3086, 3130, 3147, 3164, 3183, 3190, 3203, 3205, 3212, 3221, 3224, 3646
Zero-point energy: 6.173 eV
Entropy at 298.15 K (vibrations below 60 cm^-1 counted as 60): 508.5 J/(mol K)
Rotational constants (GHz): 1.017, 0.354, 0.277

**CC(C)Oc1cnc(N)c2nc(N)ncc12, C10H13N5O**

Frequencies (harmonic, cm-1): 40, 72, 96, 116, 154, 165, 204, 218, 253, 272, 287, 330, 381, 396, 402, 412, 434, 459, 462, 480, 497, 516, 530, 567, 571, 627, 644, 744, 762, 777, 778, 833, 860, 881, 936, 943, 955, 970, 992, 1060, 1104, 1128, 1162, 1177, 1180, 1211, 1238, 1312, 1334, 1363, 1374, 1384, 1398, 1416, 1424, 1435, 1459, 1489, 1496, 1502, 1516, 1519, 1524, 1599, 1621, 1649, 1656, 1666, 3036, 3044, 3047, 3120, 3129, 3136, 3137, 3190, 3211, 3580, 3610, 3707, 3741
Zero-point energy: 6.392 eV
Entropy at 298.15 K (vibrations below 60 cm^-1 counted as 60): 495.7 J/(mol K)
Rotational constants (GHz): 0.916, 0.356, 0.266

**NCc1ccc(Cl)s1, C5H6ClNS**

Frequencies (harmonic, cm-1): 46, 96, 183, 215, 263, 336, 364, 435, 524, 575, 648, 672, 747, 810, 874, 885, 904, 1016, 1082, 1100, 1129, 1204, 1253, 1349, 1374, 1399, 1490, 1497, 1586, 1668, 3056, 3103, 3208, 3236, 3499, 3583
Zero-point energy: 2.815 eV
Entropy at 298.15 K (vibrations below 60 cm^-1 counted as 60): 378.8 J/(mol K)
Rotational constants (GHz): 3.960, 0.799, 0.701